**Computed reaction thermochemistry (isolated molecules, 298.15 K, from a machine-learned potential, ±0.02 eV)**

reaction: type, ΔH (eV)
- CC(=O)SCCF + ClCl = O=C(CCl)SCCF + Cl: chlorination of a saturated carbon, -0.982
- CC(=O)SCCF + ClCl = CC(=O)SCC(F)Cl + Cl: chlorination of a saturated carbon, -1.343
- CC(=O)SCCF + OO = CC(=O)S(=O)CCF + O: oxidation of the sulfur atom with hydrogen peroxide, -1.824